Computed isomers (isolated molecules, 298.15 K):

C11H15Cl3N2O2 (±1.2 kJ/mol):

| isomer | relative enthalpy (kJ/mol) |
| --- | --- |
| OCC[C@@]1(COc2ccc[nH]2)[C@@H](Cl)N[C@@H](Cl)[C@@H]1Cl | 0.0 |
| OCC[C@@]1(COc2ccc[nH]2)[C@H](Cl)N[C@@H](Cl)[C@@H]1Cl | 5.1 |
| OCC[C@@]1(COc2ccc[nH]2)[C@@H](Cl)N[C@H](Cl)[C@@H]1Cl | 18.8 |
| OCC[C@@]1(COc2ccc[nH]2)[C@H](Cl)N[C@@H](Cl)[C@H]1Cl | 28.8 |

C8H13NO (±0.8 kJ/mol):

| isomer | relative enthalpy (kJ/mol) |
| --- | --- |
| C#CCC/C(O)=C/N(C)C | 0.0 |
| C#CCC/C(O)=C\N(C)C | 21.7 |

C4H8BClN5O3P (±1 kJ/mol):

| isomer | relative enthalpy (kJ/mol) |
| --- | --- |
| C[P@@](CCl)c1nnnn1B(O)O/C=N\O | 0.0 |
| C[P@@](CCl)c1nnnn1B(O)O/C=N/O | 17.1 |

C7H10O3 (±0.8 kJ/mol):

| isomer | relative enthalpy (kJ/mol) |
| --- | --- |
| CC/C=C/C(=O)CC(=O)O | 0.0 |
| CC/C=C\C(=O)CC(=O)O | 9.8 |

C8H11FSSi (±2 kJ/mol):

| isomer | relative enthalpy (kJ/mol) |
| --- | --- |
| CS[SiH2]Cc1ccc(F)cc1 | 0.0 |
| Fc1ccc(CSC[SiH3])cc1 | 98.4 |

C21H23NO2 (±1.4 kJ/mol):

| isomer | relative enthalpy (kJ/mol) |
| --- | --- |
| COC(=O)[C@@H]1C[C@H](/C=C/c2ccnc3ccccc23)[C@@H]2CCC[C@@H]21 | 0.0 |
| COC(=O)[C@@H]1C[C@@H](/C=C/c2ccnc3ccccc23)[C@H]2CCC[C@H]21 | 0.2 |
| COC(=O)[C@@H]1C[C@@H](/C=C\c2ccnc3ccccc23)[C@@H]2CCC[C@@H]21 | 5.0 |
| COC(=O)[C@@H]1C[C@@H](/C=C/c2ccnc3ccccc23)[C@@H]2CCC[C@H]21 | 29.7 |